**Isomers (calculated, isolated molecules, 298.15 K)**

C8H8N2O2 (±0.02 eV)

{"isomer": "C=Cc1cnc(C(=O)OC)nc1", "delta_h_relative_to_the_lowest_isomer_listed_ev": 0.570}
{"isomer": "O=C(O)c1ncc(C2CC2)cn1", "delta_h_relative_to_the_lowest_isomer_listed_ev": 0.323}
{"isomer": "C=Cc1ncc(OC(C)=O)cn1", "delta_h_relative_to_the_lowest_isomer_listed_ev": 0.275}
{"isomer": "C=Cc1ncc(C(=O)OC)cn1", "delta_h_relative_to_the_lowest_isomer_listed_ev": 0.207}
{"isomer": "C=Cc1cnc(OC(C)=O)nc1", "delta_h_relative_to_the_lowest_isomer_listed_ev": 0.116}
{"isomer": "CC(=O)c1cnc(C(C)=O)nc1", "delta_h_relative_to_the_lowest_isomer_listed_ev": 0.090}
{"isomer": "O=C(O)c1nccc(C2CC2)n1", "delta_h_relative_to_the_lowest_isomer_listed_ev": 0.086}
{"isomer": "O=C(O)c1cnc(C2CC2)nc1", "delta_h_relative_to_the_lowest_isomer_listed_ev": 0.000}

C3H3FN4O (±0.008 eV)

{"isomer": "O/N=C/n1cc(F)nn1", "delta_h_relative_to_the_lowest_isomer_listed_ev": 0.004}
{"isomer": "O/N=C\\n1cc(F)nn1", "delta_h_relative_to_the_lowest_isomer_listed_ev": 0.000}

C12H12N8O2S (±0.04 eV)

{"isomer": "O=[N+]([O-])CS[C@H]1NCc2cc(/C=N/c3cnncn3)cnc2N1", "delta_h_relative_to_the_lowest_isomer_listed_ev": 2.259}
{"isomer": "CC1(CN(Cc2nnns2)c2nc(C#N)nc(C(=O)O)n2)CC1", "delta_h_relative_to_the_lowest_isomer_listed_ev": 0.000}

C7H16N2O2S2 (±0.01 eV)

{"isomer": "CS[C@H]1CCCN[C@H](S(N)(=O)=O)C1", "delta_h_relative_to_the_lowest_isomer_listed_ev": 0.057}
{"isomer": "CS[C@H]1CCCN[C@@H](S(N)(=O)=O)C1", "delta_h_relative_to_the_lowest_isomer_listed_ev": 0.000}